Isomers (computed, isolated molecules, 298.15 K)

**C15H23NO (±0.03 eV)**

| isomer | relative enthalpy (eV) |
| --- | --- |
| CC(C)c1cccc(NC(=O)CC(C)(C)C)c1 | 0.000 |
| CC(C)(C)[C@@H]1CN(Cc2ccccc2)CCO1 | 1.321 |
| Cc1ccc(CO[C@@H]2CC[C@@H](N(C)C)C2)cc1 | 1.713 |
| COc1ccc(/C=C/N(C)CC(C)(C)C)cc1 | 1.930 |

**C13H17NS (±0.011 eV)**

| isomer | relative enthalpy (eV) |
| --- | --- |
| N[C@@H]1CCC[C@@H]2c3ccccc3SC[C@H]12 | 0.000 |
| N[C@@H]1CCC[C@H]2c3ccccc3SC[C@@H]12 | 0.021 |
| N[C@@H]1CCC[C@@H]2c3ccccc3SC[C@@H]12 | 0.028 |
| N[C@@H]1CCC[C@H]2c3ccccc3SC[C@H]12 | 0.073 |

**C8H13NO3 (±0.01 eV)**

| isomer | relative enthalpy (eV) |
| --- | --- |
| CC(C)[C@@H]1C[C@H](C(N)=O)OC1=O | 0.000 |
| CC(C)[C@@H]1C[C@@H](C(N)=O)OC1=O | 0.008 |

**C11H24NPS (±0.01 eV)**

| isomer | relative enthalpy (eV) |
| --- | --- |
| C[C@@H](CN(C)C)C[P@@](C)[C@H]1CCSC1 | 0.000 |
| C[C@@H](CN(C)C)C[P@](C)[C@@H]1CCSC1 | 0.010 |
| C[C@@H](CN(C)C)C[P@@](C)[C@@H]1CCSC1 | 0.014 |
| C[C@@H](CN(C)C)C[P@](C)[C@H]1CCSC1 | 0.035 |

**C5H5N7O2S (±0.03 eV)**

| isomer | relative enthalpy (eV) |
| --- | --- |
| O=C(Nc1nn[nH]n1)OCc1ncsn1 | 0.000 |
| O=S(=O)(Nc1nc[nH]n1)c1ncncn1 | 0.279 |
| O=S(=O)(Nc1nn[nH]n1)c1ncccn1 | 1.266 |
| NC(=O)N/C(C#CNc1nnns1)=N/O | 2.973 |

**C7H13NO2 (±0.02 eV)**

| isomer | relative enthalpy (eV) |
| --- | --- |
| N[C@@H]1CCCC[C@H]1C(=O)O | 0.000 |
| N[C@@H]1CC[C@@H](CC(=O)O)C1 | 0.299 |
| CO[C@@H]1CCCCN1C=O | 0.978 |
| CCC(=O)C(=O)CN(C)C | 1.819 |
| CO/C(CC1CC1)=N/CO | 2.549 |

**C8H14F3N (±0.01 eV)**

| isomer | relative enthalpy (eV) |
| --- | --- |
| C[C@@H]1CCC[C@H](C(F)(F)F)NC1 | 0.000 |
| C[C@@H]1CCC[C@@H](C(F)(F)F)NC1 | 0.021 |

**C7H13NO (±0.018 eV)**

| isomer | relative enthalpy (eV) |
| --- | --- |
| C=CCN(C)C(=O)CC | 0.000 |
| CC(C)(C)COCC#N | 0.208 |
| CC[C@@H]1N[C@H]1CC(C)=O | 0.540 |
| CO/N=C/C1CCCC1 | 1.529 |
| C=CCC[C@@H](CC)N=O | 2.342 |